# Computed bond dissociation enthalpy by substituent (gas phase, 298.15 K, from a machine-learned potential, ±0.6 kcal/mol)

substituent: molecule, product, bond dissociation enthalpy (kcal/mol)
- cyano: CC(=O)OCNC(=O)C(N)C#N, CC(=O)OCNC(=O)[C](N)C#N + [H], 73.4
- vinyl: C=CC(N)C(=O)NCOC(C)=O, C=C[C](N)C(=O)NCOC(C)=O + [H], 74.6
- 4-chlorophenyl: CC(=O)OCNC(=O)C(N)c1ccc(Cl)cc1, CC(=O)OCNC(=O)[C](N)c1ccc(Cl)cc1 + [H], 75.9
- nitro: CC(=O)OCNC(=O)C(N)[N+](=O)[O-], CC(=O)OCNC(=O)[C](N)[N+](=O)[O-] + [H], 76.9
- amino: CC(=O)OCNC(=O)C(N)N, CC(=O)OCNC(=O)[C](N)N + [H], 80.6
- chloro: CC(=O)OCNC(=O)C(N)Cl, CC(=O)OCNC(=O)[C](N)Cl + [H], 83.7
- benzyl: CC(=O)OCNC(=O)C(N)Cc1ccccc1, CC(=O)OCNC(=O)[C](N)Cc1ccccc1 + [H], 85.0
- isopropyl: CC(=O)OCNC(=O)C(N)C(C)C, CC(=O)OCNC(=O)[C](N)C(C)C + [H], 85.1
- acetoxy: CC(=O)OCNC(=O)C(N)OC(C)=O, CC(=O)OCNC(=O)[C](N)OC(C)=O + [H], 85.2
- bromo: CC(=O)OCNC(=O)C(N)Br, CC(=O)OCNC(=O)[C](N)Br + [H], 85.5
- H: CC(=O)OCNC(=O)CN, CC(=O)OCNC(=O)[CH]N + [H], 85.5
- trifluoromethoxy: CC(=O)OCNC(=O)C(N)OC(F)(F)F, CC(=O)OCNC(=O)[C](N)OC(F)(F)F + [H], 88.0